# Calculated conformers (gas phase, atoms numbered as in the SMILES, hydrogens last, machine-learned potential, ±0.4 kJ/mol)

## O=C(NCC1CC1)c1cccc(C(F)(F)F)c1

conformer: shape | relative energy (kJ/mol)
- 1: O1-C2-N3-C4 6°; C2-N3-C4-C5 91°; N3-C4-C5-C6 -149°; O1-C2-C8-C9 -22°; C11-C12-C13-F14 -162° | 0.0
- 2: O1-C2-N3-C4 -7°; C2-N3-C4-C5 -81°; N3-C4-C5-C6 -151°; O1-C2-C8-C9 21°; C11-C12-C13-F14 -28° | 0.2
- 3: O1-C2-N3-C4 -2°; C2-N3-C4-C5 -94°; N3-C4-C5-C6 80°; O1-C2-C8-C9 -24°; C11-C12-C13-F14 -23° | 0.3
- 4: O1-C2-N3-C4 5°; C2-N3-C4-C5 -170°; N3-C4-C5-C6 -149°; O1-C2-C8-C9 158°; C11-C12-C13-F14 -147° | 1.5
- 5: O1-C2-N3-C4 5°; C2-N3-C4-C5 -171°; N3-C4-C5-C6 -149°; O1-C2-C8-C9 157°; C11-C12-C13-F14 -92° | 1.6

## O=C(NCC1CC1)c1cccc(CO)c1

- 1: O1-C2-N3-C4 -7°; C2-N3-C4-C5 -80°; N3-C4-C5-C6 -153°; O1-C2-C8-C9 21°; C11-C12-C13-O14 -144° | 0.0
- 2: O1-C2-N3-C4 -3°; C2-N3-C4-C5 -96°; N3-C4-C5-C6 78°; O1-C2-C8-C9 -22°; C11-C12-C13-O14 -133° | 0.0
- 3: O1-C2-N3-C4 6°; C2-N3-C4-C5 81°; N3-C4-C5-C6 84°; O1-C2-C8-C9 157°; C11-C12-C13-O14 -56° | 0.1
- 4: O1-C2-N3-C4 -6°; C2-N3-C4-C5 -81°; N3-C4-C5-C6 -154°; O1-C2-C8-C9 -158°; C11-C12-C13-O14 -50° | 0.3
- 5: O1-C2-N3-C4 6°; C2-N3-C4-C5 79°; N3-C4-C5-C6 153°; O1-C2-C8-C9 158°; C11-C12-C13-O14 -12° | 3.0

## O=C(NCCO)c1cccc(Br)c1

- 1: O1-C2-N3-C4 6°; C2-N3-C4-C5 -67°; N3-C4-C5-O6 87°; C4-C5-O6-H19 -45°; O1-C2-C7-C8 -24°; hydrogen bond O6-H···O1 1.87 Å | 0.0
- 2: O1-C2-N3-C4 6°; C2-N3-C4-C5 100°; N3-C4-C5-O6 60°; C4-C5-O6-H19 -172°; O1-C2-C7-C8 160° | 2.4
- 3: O1-C2-N3-C4 2°; C2-N3-C4-C5 -152°; N3-C4-C5-O6 -55°; C4-C5-O6-H19 -76°; O1-C2-C7-C8 -21° | 4.0
- 4: O1-C2-N3-C4 5°; C2-N3-C4-C5 -83°; N3-C4-C5-O6 -61°; C4-C5-O6-H19 69°; O1-C2-C7-C8 -20° | 4.5
- 5: O1-C2-N3-C4 5°; C2-N3-C4-C5 -83°; N3-C4-C5-O6 -61°; C4-C5-O6-H19 69°; O1-C2-C7-C8 159° | 5.1

## O=C(NCCO)c1cccc(CO)c1

- 1: O1-C2-N3-C4 5°; C2-N3-C4-C5 -67°; N3-C4-C5-O6 87°; C4-C5-O6-H20 -44°; O1-C2-C7-C8 -18°; hydrogen bond O6-H···O1 1.86 Å | 0.0
- 2: O1-C2-N3-C4 -6°; C2-N3-C4-C5 68°; N3-C4-C5-O6 -86°; C4-C5-O6-H20 43°; O1-C2-C7-C8 -157°; hydrogen bond O6-H···O1 1.86 Å | 0.3
- 3: O1-C2-N3-C4 -5°; C2-N3-C4-C5 69°; N3-C4-C5-O6 -84°; C4-C5-O6-H20 41°; O1-C2-C7-C8 157°; hydrogen bond O6-H···O1 1.86 Å | 0.4
- 4: O1-C2-N3-C4 1°; C2-N3-C4-C5 134°; N3-C4-C5-O6 59°; C4-C5-O6-H20 -171°; O1-C2-C7-C8 20° | 4.3
- 5: O1-C2-N3-C4 1°; C2-N3-C4-C5 -81°; N3-C4-C5-O6 -61°; C4-C5-O6-H20 77°; O1-C2-C7-C8 17° | 5.5

## O=C(NCCO)c1cccc(Cl)c1

- 1: O1-C2-N3-C4 5°; C2-N3-C4-C5 -70°; N3-C4-C5-O6 83°; C4-C5-O6-H19 -39°; O1-C2-C7-C8 24°; hydrogen bond O6-H···O1 1.87 Å | 0.0
- 2: O1-C2-N3-C4 5°; C2-N3-C4-C5 -67°; N3-C4-C5-O6 87°; C4-C5-O6-H19 -45°; O1-C2-C7-C8 -23°; hydrogen bond O6-H···O1 1.87 Å | 0.5
- 3: O1-C2-N3-C4 6°; C2-N3-C4-C5 -68°; N3-C4-C5-O6 86°; C4-C5-O6-H19 -44°; O1-C2-C7-C8 155°; hydrogen bond O6-H···O1 1.87 Å | 1.1
- 4: O1-C2-N3-C4 3°; C2-N3-C4-C5 -149°; N3-C4-C5-O6 -58°; C4-C5-O6-H19 177°; O1-C2-C7-C8 -22° | 2.9
- 5: O1-C2-N3-C4 -8°; C2-N3-C4-C5 -93°; N3-C4-C5-O6 -62°; C4-C5-O6-H19 172°; O1-C2-C7-C8 158° | 4.0

## O=C(NCCc1ccccc1)c1cccc(F)c1

- 1: O1-C2-N3-C4 -11°; C2-N3-C4-C5 -77°; N3-C4-C5-C6 -56°; C4-C5-C6-C7 95°; O1-C2-C12-C13 153° | 0.0
- 2: O1-C2-N3-C4 -9°; C2-N3-C4-C5 -76°; N3-C4-C5-C6 -57°; C4-C5-C6-C7 -83°; O1-C2-C12-C13 -161° | 0.2
- 3: O1-C2-N3-C4 -7°; C2-N3-C4-C5 -75°; N3-C4-C5-C6 -58°; C4-C5-C6-C7 -82°; O1-C2-C12-C13 -160° | 0.2
- 4: O1-C2-N3-C4 -5°; C2-N3-C4-C5 160°; N3-C4-C5-C6 57°; C4-C5-C6-C7 -107°; O1-C2-C12-C13 21° | 3.7
- 5: O1-C2-N3-C4 -4°; C2-N3-C4-C5 -77°; N3-C4-C5-C6 177°; C4-C5-C6-C7 -78°; O1-C2-C12-C13 -158° | 5.1